## Conformers of CP(C)N1CC[C@@H](S(=O)(=O)CS(C)(=O)=O)[C@@H]1CCO, calculated (isolated molecules, atoms numbered as in the SMILES, hydrogens last, ±0.1 kcal/mol)

{"conformer": "1", "shape": "C1-P2-N4-C5 63°; C6-C7-S8-O9 -63°; C7-S8-C11-S12 74°; S8-C11-S12-C13 67°; C7-C16-C17-C18 62°; hydrogen bond O19-H···O14 1.98 Å", "energy_above_the_lowest_kcal_per_mol": 0.00}
{"conformer": "2", "shape": "C1-P2-N4-C5 169°; C6-C7-S8-O9 55°; C7-S8-C11-S12 -67°; S8-C11-S12-C13 -69°; C7-C16-C17-C18 -71°", "energy_above_the_lowest_kcal_per_mol": 0.61}
{"conformer": "3", "shape": "C1-P2-N4-C5 64°; C6-C7-S8-O9 42°; C7-S8-C11-S12 -73°; S8-C11-S12-C13 -71°; C7-C16-C17-C18 71°", "energy_above_the_lowest_kcal_per_mol": 2.74}
{"conformer": "4", "shape": "C1-P2-N4-C5 -48°; C6-C7-S8-O9 11°; C7-S8-C11-S12 69°; S8-C11-S12-C13 66°; C7-C16-C17-C18 -39°", "energy_above_the_lowest_kcal_per_mol": 2.99}
{"conformer": "5", "shape": "C1-P2-N4-C5 -39°; C6-C7-S8-O9 44°; C7-S8-C11-S12 158°; S8-C11-S12-C13 40°; C7-C16-C17-C18 66°; hydrogen bond O19-H···O10 2.04 Å", "energy_above_the_lowest_kcal_per_mol": 4.40}